# Enthalpies of homolysis of C=C(O)CCC#N (computed, isolated molecules, 298.15 K, from a machine-learned potential, ±1.8 kJ/mol)

bond	radicals formed	enthalpy of homolysis (kJ/mol)
C-C	[CH2]C(=C)O + [CH2]C#N	297.9
O-H	C=C([O])CCC#N + [H]	353.6
C-H	C=C(O)[CH]CC#N + [H]	378.6
C-H	C=C(O)C[CH]C#N + [H]	391.4
C-C	C=[C]O + [CH2]CC#N	430.7
C-O	C=[C]CCC#N + [OH]	461.6
C-H	[CH]=C(O)CCC#N + [H]	475.7
C-C	[CH2]CC(=C)O + [C]#N	507.8